Proton affinities, computed (isolated molecules, 298.15 K, machine-learned potential, ±0.5 kcal/mol)

**CC(=O)SC[Si](C)(C)C**

| ion formed | atom | proton affinity (kcal/mol) |
| --- | --- | --- |
| CC(=[OH+])SC[Si](C)(C)C | O | 205.0 |
| CC(=O)[SH+]C[Si](C)(C)C | S | 194.9 |

**CC(=O)SCc1ccc(C#N)cc1**

| ion formed | atom | proton affinity (kcal/mol) |
| --- | --- | --- |
| CC(=O)SCc1ccc(C#[NH+])cc1 | N | 197.5 |
| CC(=[OH+])SCc1ccc(C#N)cc1 | O | 195.5 |
| CC(=O)[SH+]Cc1ccc(C#N)cc1 | S | 184.6 |

**CC(=O)SCc1ccc(Cl)cc1**

| ion formed | atom | proton affinity (kcal/mol) |
| --- | --- | --- |
| CC(=[OH+])SCc1ccc(Cl)cc1 | O | 199.6 |
| CC(=O)[SH+]Cc1ccc(Cl)cc1 | S | 189.4 |

**CC(=O)SCc1ccc([N+](=O)[O-])cc1**

| ion formed | atom | proton affinity (kcal/mol) |
| --- | --- | --- |
| CC(=[OH+])SCc1ccc([N+](=O)[O-])cc1 | O | 195.0 |
| CC(=O)[SH+]Cc1ccc([N+](=O)[O-])cc1 | S | 184.1 |

**CC(=O)SCc1ccco1**

| ion formed | atom | proton affinity (kcal/mol) |
| --- | --- | --- |
| CC(=[OH+])SCc1ccco1 | O | 205.6 |
| CC(=O)[SH+]Cc1ccco1 | S | 190.5 |

**CC(=O)SCc1cccs1**

| ion formed | atom | proton affinity (kcal/mol) |
| --- | --- | --- |
| CC(=[OH+])SCc1cccs1 | O | 204.7 |
| CC(=O)[SH+]Cc1cccs1 | S | 190.9 |

**CC(C)CC(=O)SCS**

| ion formed | atom | proton affinity (kcal/mol) |
| --- | --- | --- |
| CC(C)CC(=[OH+])SCS | O | 199.5 |
| CC(C)CC(=O)[SH+]CS | S | 189.3 |

**CC(C)CC(=O)SCc1ccccc1**

| ion formed | atom | proton affinity (kcal/mol) |
| --- | --- | --- |
| CC(C)CC(=[OH+])SCc1ccccc1 | O | 205.7 |
| CC(C)CC(=O)[SH+]Cc1ccccc1 | S | 196.2 |